Enthalpies of homolysis, calculated (isolated molecules, 298.15 K, machine-learned potential, ±0.5 kcal/mol)

NCS(=O)(=O)NCC1CC1:

bond: radicals formed | enthalpy of homolysis (kcal/mol)
C-H: NCS(=O)(=O)NCC1[CH]C1 + hydrogen atom, [H] | 109.2
C-H: NCS(=O)(=O)NC[C]1CC1 + hydrogen atom, [H] | 108.6
N-H: [NH]CS(=O)(=O)NCC1CC1 + hydrogen atom, [H] | 103.3
N-H: NCS(=O)(=O)[N]CC1CC1 + hydrogen atom, [H] | 100.6
C-C: [CH2]NS(=O)(=O)CN + [CH]1CC1 | 95.3
C-H: NCS(=O)(=O)N[CH]C1CC1 + hydrogen atom, [H] | 94.4
C-H: N[CH]S(=O)(=O)NCC1CC1 + hydrogen atom, [H] | 91.6
C-N: amino radical, [NH2] + [CH2]S(=O)(=O)NCC1CC1 | 90.2
C-N: [NH]S(=O)(=O)CN + [CH2]C1CC1 | 86.9
N-S: NC[S](=O)=O + [NH]CC1CC1 | 73.4
C-S: [CH2]N + O=[S](=O)NCC1CC1 | 69.1

NCS(=O)(=O)NCCl:

N-H: NCS(=O)(=O)[N]CCl + hydrogen atom, [H] | 104.8
N-H: [NH]CS(=O)(=O)NCCl + hydrogen atom, [H] | 104.1
C-H: NCS(=O)(=O)N[CH]Cl + hydrogen atom, [H] | 96.9
C-H: N[CH]S(=O)(=O)NCCl + hydrogen atom, [H] | 91.0
C-N: amino radical, [NH2] + [CH2]S(=O)(=O)NCCl | 90.2
C-N: [NH]S(=O)(=O)CN + [CH2]Cl | 88.5
C-Cl: [CH2]NS(=O)(=O)CN + chlorine atom, [Cl] | 81.4
N-S: NC[S](=O)=O + [NH]CCl | 73.2
C-S: [CH2]N + O=[S](=O)NCCl | 70.6

NCS(=O)(=O)NC[N+](=O)[O-]:

N-H: NCS(=O)(=O)[N]C[N+](=O)[O-] + hydrogen atom, [H] | 106.5
N-H: [NH]CS(=O)(=O)NC[N+](=O)[O-] + hydrogen atom, [H] | 104.8
C-H: N[CH]S(=O)(=O)NC[N+](=O)[O-] + hydrogen atom, [H] | 91.7
C-H: NCS(=O)(=O)N[CH][N+](=O)[O-] + hydrogen atom, [H] | 91.4
C-N: amino radical, [NH2] + [CH2]S(=O)(=O)NC[N+](=O)[O-] | 90.9
C-N: [NH]S(=O)(=O)CN + [CH2][N+](=O)[O-] | 90.0
N-S: NC[S](=O)=O + [NH]C[N+](=O)[O-] | 72.4
C-S: [CH2]N + O=[N+]([O-])CN[S](=O)=O | 71.5
C-N: [CH2]NS(=O)(=O)CN + O=[N+][O-] | 57.9

O=C(O)CNS(=O)(=O)CC(F)(F)F:

C-F: O=C(O)CNS(=O)(=O)C[C](F)F + fluorine atom, [F] | 124.9
O-H: [O]C(=O)CNS(=O)(=O)CC(F)(F)F + hydrogen atom, [H] | 112.2
C-O: O=[C]CNS(=O)(=O)CC(F)(F)F + hydroxyl radical, [OH] | 110.4
N-H: O=C(O)C[N]S(=O)(=O)CC(F)(F)F + hydrogen atom, [H] | 105.6
C-H: O=C(O)CNS(=O)(=O)[CH]C(F)(F)F + hydrogen atom, [H] | 103.1
C-C: [CH2]S(=O)(=O)NCC(=O)O + F[C](F)F | 96.7
C-H: O=C(O)[CH]NS(=O)(=O)CC(F)(F)F + hydrogen atom, [H] | 88.4
C-C: O=[C]O + [CH2]NS(=O)(=O)CC(F)(F)F | 87.3
C-N: [CH2]C(=O)O + [NH]S(=O)(=O)CC(F)(F)F | 86.1
N-S: [NH]CC(=O)O + O=[S](=O)CC(F)(F)F | 76.3
C-S: O=C(O)CN[S](=O)=O + [CH2]C(F)(F)F | 71.0